**Reaction energies (computed, isolated molecules, 298.15 K, machine-learned potential, ±3 kJ/mol)**

reaction,type,reaction enthalpy (kJ/mol)
O=NOc1ccc(O)c([N+](=O)[O-])c1 + water (O) ⇌ O=NOc1ccc(O)cc1 + nitric acid (O[N+](=O)[O-]),reverse of the nitration of the aromatic ring with nitric acid,136.6
O=[N+]([O-])c1cc(F)ccc1P(=O)(O)O + water (O) ⇌ O=P(O)(O)c1ccc(F)cc1 + nitric acid (O[N+](=O)[O-]),reverse of the nitration of the aromatic ring with nitric acid,106.6
O=S(=O)(O)Oc1ccc(C(F)(F)F)cc1Cl + hydrogen chloride (Cl) ⇌ O=S(=O)(O)Oc1ccc(C(F)(F)F)cc1 + chlorine (ClCl),reverse of the chlorination of the aromatic ring,108.8
O=[N+]([O-])Nc1ccc([N+](=O)[O-])c(Cl)c1 + hydrogen chloride (Cl) ⇌ O=[N+]([O-])Nc1ccc([N+](=O)[O-])cc1 + chlorine (ClCl),reverse of the chlorination of the aromatic ring,89.4
O=[N+]([O-])Oc1ccc(Cl)c([N+](=O)[O-])c1 + water (O) ⇌ O=[N+]([O-])Oc1ccc(Cl)cc1 + nitric acid (O[N+](=O)[O-]),reverse of the nitration of the aromatic ring with nitric acid,88.9
O=[N+]([O-])c1ccc(Br)c(Cl)c1 + hydrogen chloride (Cl) ⇌ O=[N+]([O-])c1ccc(Br)cc1 + chlorine (ClCl),reverse of the chlorination of the aromatic ring,108.9